Geometry, calculated (isolated molecules, Å, at the energy minimum):

**NS(=O)(=O)c1ncc2oc(C(F)(F)F)nc2c1/N=C/c1ccc[nH]1, C12H8F3N5O3S**

Rotational constants (GHz): 0.272, 0.149, 0.100

32
C12H8F3N5O3S
H 2.4771 -1.0477 -3.5794
O -1.2162 -2.7794 1.6527
O 0.6155 -1.7242 2.9713
H 4.0285 -3.2618 -3.3579
F -0.2461 4.2015 -2.8341
C -1.1520 3.2352 -0.9238
C 0.9130 -0.6025 -1.0980
H 3.5515 -4.2595 -0.8848
N 0.4245 -0.7265 0.0914
C 3.1361 -3.3879 -1.3581
H -2.6429 -1.8338 3.6738
F -0.8065 5.5199 -1.2224
H -1.4008 -1.1490 4.5590
N -1.6542 -1.8545 3.8815
F -2.3276 4.5811 -2.4210
C -0.8696 1.4262 0.1072
C 2.5550 -1.7096 -2.7339
N -2.0427 0.5551 2.4527
C -0.4917 0.1673 0.5984
C -1.1273 4.4038 -1.8727
H -3.1312 2.3256 2.5217
N 2.2352 -2.6047 -0.7200
N -0.4655 2.1538 -1.0166
C 1.8618 -1.5715 -1.5380
H 0.6390 0.1942 -1.7865
C -1.8060 2.1769 0.8054
H 1.8555 -2.7261 0.2059
C 3.3607 -2.8584 -2.6180
O -1.9907 3.3542 0.1310
C -1.1409 -0.1764 1.7995
S -0.7410 -1.7691 2.5374
C -2.4003 1.7480 1.9764

**NS(=O)(=O)c1ncc2oc(C(F)(F)F)nc2c1/N=C\c1ccc[nH]1, C12H8F3N5O3S**

Rotational constants (GHz): 0.356, 0.161, 0.129

32
C12H8F3N5O3S
O 1.6221 2.7799 0.5942
F -1.4272 4.1794 1.7409
H 0.3192 -2.5772 2.8979
N -0.4934 2.0637 0.2553
H 3.8161 1.3477 -0.5459
C -0.5072 -2.0837 2.4181
N -1.1092 -0.3468 -1.5010
C -2.4801 -1.1840 1.8389
O 0.5651 -2.9584 -1.4030
F 0.3302 5.2427 1.0857
H -0.6787 -1.5311 -3.3324
C 2.8027 1.0042 -0.6899
O 2.4826 -2.5186 -2.9310
C 1.6920 1.6504 -0.1740
H 0.6272 -1.5171 -4.4130
C 0.2877 2.9307 0.7900
H -3.4776 -0.7799 1.8678
N -0.4583 -1.7675 1.0983
H 0.2039 -2.1453 0.4323
C 0.3978 1.2023 -0.3838
C -1.7372 -1.7033 2.9182
N 0.1913 -1.9681 -3.6208
H -2.9748 -0.8687 -0.9504
C 0.1780 0.0443 -1.1353
H -2.0576 -1.7968 3.9404
F 0.4140 4.0128 2.8499
C -1.9416 -0.7904 -0.6255
C -0.1141 4.1123 1.6314
N 2.6016 -0.1049 -1.3936
S 1.2298 -2.1474 -2.3824
C -1.6653 -1.2280 0.7182
C 1.3609 -0.5533 -1.5953

**NC(=O)NOc1ccccc1, C7H8N2O2**

Rotational constants (GHz): 3.110, 0.589, 0.553

19
C7H8N2O2
H -0.0657 0.0491 -3.2334
C 0.0738 0.6075 0.0824
O 0.6034 0.1825 1.2921
C -1.4009 2.1770 -0.9673
H -2.0728 3.0202 -0.8957
C 0.3448 0.0063 -1.1366
N 1.5863 -0.8145 1.1403
N -0.0782 -2.2911 1.8191
H -0.3351 -3.1335 2.2972
H 1.0220 -0.8304 -1.1905
H -1.6141 1.9730 -3.0968
C 1.2522 -2.0517 1.7195
H -0.7191 -1.5202 1.8099
C -0.2726 0.5116 -2.2789
C -1.1430 1.5904 -2.2035
C -0.7939 1.6896 0.1813
H 2.4560 -0.4646 1.5184
O 2.1321 -2.8376 1.9940
H -0.9754 2.1365 1.1483

**CN(C)[C@H](O)CC(=O)CC(F)(F)F, C7H12F3NO2**

Rotational constants (GHz): 1.493, 0.383, 0.360

25
C7H12F3NO2
C -1.1105 1.7361 1.7017
C -0.0946 2.2146 2.7054
H -1.2512 0.7042 -2.2111
H 0.8804 0.4230 0.4545
O -0.9536 0.8070 -1.3024
H 1.4872 0.5932 -2.0287
N 0.2810 -1.1020 -1.8522
H -0.6097 -2.9760 -1.6076
H 2.2637 -0.7433 -1.1507
H -1.4429 -1.1269 -0.7529
C -1.0285 0.2389 1.4494
H 0.9510 -2.8193 -0.7755
F -0.2026 1.5696 3.8699
F 1.1655 2.0418 2.2769
C 0.3850 -2.5385 -1.6746
O -1.8480 -0.5096 1.9300
H 2.0543 -0.8313 -2.9057
H -0.9442 2.2759 0.7713
C 1.5931 -0.4878 -1.9816
F -0.2483 3.5188 2.9539
H 0.3948 -1.2325 0.9073
C 0.0483 -0.2735 0.5241
H 0.8928 -2.9672 -2.5365
H -2.0958 1.9650 2.0987
C -0.5671 -0.4802 -0.8638

**CC(C)(C)C[C@H]1CN[C@@H]1[C@@](C#N)(Oc1c[nH]c(C(=O)O)c1)C(=O)O, C16H21N3O5**

Rotational constants (GHz): 0.406, 0.119, 0.109

45
C16H21N3O5
H 2.0498 5.4211 -1.2063
C 0.7798 2.7072 0.4860
O -2.9359 -0.7475 2.7059
H 3.4448 3.3942 -1.6364
C -1.5566 -4.5174 -1.0187
H -3.3560 -2.0786 0.1485
C 2.9344 2.8676 -0.8286
C 1.5061 3.3884 -0.6834
H 2.9511 1.8028 -1.0653
O -2.5691 -6.4681 -1.8550
C 0.7481 3.1590 -1.9904
C -1.5618 -5.8413 -1.6207
O -0.4483 -1.4477 0.3462
N -2.8601 0.8172 -0.4472
O -1.0658 -1.9798 2.9144
H -0.2850 3.4998 -1.9081
C -2.5379 -2.7085 -0.1504
H 0.5409 5.2937 -0.2984
H 2.1616 -0.4724 0.4142
C -1.1583 -0.4867 1.0801
N -2.7474 -3.9372 -0.7009
C -0.1470 0.5739 1.5673
O -0.3267 -6.2985 -1.8894
H 2.7719 0.9685 1.2688
C 1.8838 0.3901 1.0209
C 0.6989 1.1923 0.4300
H 1.2606 2.9962 1.4268
C 1.5489 4.8882 -0.3971
H -0.7090 1.2865 2.1778
C -1.8583 -1.0869 2.3072
H 2.0888 5.0930 0.5287
H 1.2241 3.7118 -2.8015
H 0.5162 -3.8242 -0.7776
H -3.6349 -4.3739 -0.8775
H 0.3901 0.8519 -0.5566
H -1.5392 -2.2807 3.7013
N 1.0649 0.0587 2.2103
H 3.5056 3.0233 0.0880
H 1.0335 -0.9194 2.4620
C -2.1499 0.2200 0.2420
H 0.7345 2.1069 -2.2748
C -1.1664 -2.5201 -0.1169
C -0.5388 -3.6549 -0.6626
H -0.4449 -7.1716 -2.2833
H -0.2407 3.1032 0.5207